# Conformers (computed, gas phase, atoms numbered as in the SMILES, hydrogens last, from a machine-learned potential, ±0.4 kJ/mol)

## c1ccc(CN[C@@H]2C[C@H]3CCCCC[C@@H]3CN2)cc1

conformer,shape,relative energy (kJ/mol)
1,C3-C4-C5-N6 47°; C4-C5-N6-C7 93°; C5-N6-C7-C8 -65°; N6 on C7 axial; C10 on C9 equatorial; C14 on C15 equatorial,0.00
2,C3-C4-C5-N6 126°; C4-C5-N6-C7 -63°; C5-N6-C7-C8 -59°,7.24
3,C3-C4-C5-N6 86°; C4-C5-N6-C7 59°; C5-N6-C7-C8 -173°,8.64
4,C3-C4-C5-N6 40°; C4-C5-N6-C7 -178°; C5-N6-C7-C8 -168°,11.72

## c1ccc(CN[C@@H]2C[C@@H]3CCCCN[C@@H]3C2)cc1

conformer,shape,relative energy (kJ/mol)
1,C3-C4-C5-N6 134°; C4-C5-N6-C7 -72°; C5-N6-C7-C8 -68°,0.00
2,C3-C4-C5-N6 77°; C4-C5-N6-C7 60°; C5-N6-C7-C8 -175°,1.22
3,C3-C4-C5-N6 -134°; C4-C5-N6-C7 174°; C5-N6-C7-C8 -174°,1.54
4,C3-C4-C5-N6 -130°; C4-C5-N6-C7 67°; C5-N6-C7-C8 180°,1.74
5,C3-C4-C5-N6 -51°; C4-C5-N6-C7 -67°; C5-N6-C7-C8 -57°,2.14

## c1ccc(CN[C@@H]2C[C@H]3CCCCN[C@@H]3C2)cc1

conformer,shape,relative energy (kJ/mol)
1,C3-C4-C5-N6 67°; C4-C5-N6-C7 56°; C5-N6-C7-C8 -178°,0.00
2,C3-C4-C5-N6 136°; C4-C5-N6-C7 -179°; C5-N6-C7-C8 -79°,0.01
3,C3-C4-C5-N6 131°; C4-C5-N6-C7 -69°; C5-N6-C7-C8 -60°,0.67
4,C3-C4-C5-N6 140°; C4-C5-N6-C7 -82°; C5-N6-C7-C8 -166°,1.76
5,C3-C4-C5-N6 58°; C4-C5-N6-C7 175°; C5-N6-C7-C8 -172°,2.08